Isomers of C4H4N2O3 (computed, isolated molecules, 298.15 K, from a machine-learned potential, ±1.7 kJ/mol)

isomer: enthalpy above the lowest of these (kJ/mol)
N#C/C(CC(=O)O)=N\O: 0
C=C[C@@H](N=C=O)[N+](=O)[O-]: 179
NC(=O)C1=C[C@@H]1[N+](=O)[O-]: 285
C=C[C@@H](OC#N)[N+](=O)[O-]: 306